## Electron affinities of radicals, computed (isolated molecules, 298.15 K, from a machine-learned potential, ±2 kJ/mol)

radical	anion	electron affinity (kJ/mol)
N#C[CH]C(=O)c1cccc(CO)c1	N#C[CH-]C(=O)c1cccc(CO)c1	301.0
N#CCC(=O)c1cccc(C[O])c1	N#CCC(=O)c1cccc(C[O-])c1	265.5